## Conformers of COC(C[Si](C)(C)C)(OC)OC (calculated, isolated molecules, atoms numbered as in the SMILES, hydrogens last, machine-learned potential, ±0.004 eV)

conformer  shape                                                                                         energy above the lowest (eV)
1          C1-O2-C3-C4 58°; O2-C3-C4-Si5 168°; C3-C4-Si5-C6 -75°; O2-C3-O9-C10 -52°; O2-C3-O11-C12 -60°  0.000
2          C1-O2-C3-C4 62°; O2-C3-C4-Si5 57°; C3-C4-Si5-C6 -180°; O2-C3-O9-C10 176°; O2-C3-O11-C12 -56°  0.033
3          C1-O2-C3-C4 140°; O2-C3-C4-Si5 44°; C3-C4-Si5-C6 42°; O2-C3-O9-C10 -180°; O2-C3-O11-C12 54°   0.071
4          C1-O2-C3-C4 -136°; O2-C3-C4-Si5 60°; C3-C4-Si5-C6 56°; O2-C3-O9-C10 178°; O2-C3-O11-C12 -55°  0.105